# Bond dissociation enthalpies, calculated (gas phase, 298.15 K, some bonds left out, ±0.02 eV)

## C#CC1CCCC(c2ccccc2)O1

bond	radicals formed	bond dissociation enthalpy (eV)
C-C	[C]#C + [CH]1CCCC(c2ccccc2)O1	5.214
C-C	C#CC1CCC[CH]O1 + phenyl radical, [c]1ccccc1	4.381
C-H	[C]#CC1CCCC(c2ccccc2)O1 + hydrogen atom, [H]	5.746
C-H	C#C[C]1CCCC(c2ccccc2)O1 + hydrogen atom, [H]	3.730
C-H	C#CC1[CH]CCC(c2ccccc2)O1 + hydrogen atom, [H]	4.380
C-H	C#CC1C[CH]CC(c2ccccc2)O1 + hydrogen atom, [H]	4.312
C-H	C#CC1CC[CH]C(c2ccccc2)O1 + hydrogen atom, [H]	4.372
C-H	C#CC1CCC[C](c2ccccc2)O1 + hydrogen atom, [H]	3.707
C-H	C#CC1CCCC(c2[c]cccc2)O1 + hydrogen atom, [H]	4.872
C-H	C#CC1CCCC(c2c[c]ccc2)O1 + hydrogen atom, [H]	4.874
C-H	C#CC1CCCC(c2cc[c]cc2)O1 + hydrogen atom, [H]	4.892

## NCNCCO

bond	radicals formed	bond dissociation enthalpy (eV)
C-N	amino radical, [NH2] + [CH2]NCCO	3.535
C-N	[CH2]N + [NH]CCO	3.423
C-N	[NH]CN + [CH2]CO	3.675
C-C	[CH2]NCN + [CH2]O	3.543
C-O	[CH2]CNCN + hydroxyl radical, [OH]	4.217
N-H	[NH]CNCCO + hydrogen atom, [H]	4.433
C-H	N[CH]NCCO + hydrogen atom, [H]	3.997
N-H	NC[N]CCO + hydrogen atom, [H]	4.100
C-H	NCN[CH]CO + hydrogen atom, [H]	4.008
C-H	NCNC[CH]O + hydrogen atom, [H]	4.078
O-H	NCNCC[O] + hydrogen atom, [H]	4.597

## CS(=O)(=O)c1ncc(C(N)=O)cn1

bond	radicals formed	bond dissociation enthalpy (eV)
C-S	methyl radical, [CH3] + NC(=O)c1cnc([S](=O)=O)nc1	3.231
C-S	C[S](=O)=O + NC(=O)c1cn[c]nc1	3.191
C-C	CS(=O)(=O)c1nc[c]cn1 + N[C]=O	4.380
C-N	CS(=O)(=O)c1ncc([C]=O)cn1 + amino radical, [NH2]	4.343
C-H	[CH2]S(=O)(=O)c1ncc(C(N)=O)cn1 + hydrogen atom, [H]	4.557
C-H	CS(=O)(=O)c1n[c]c(C(N)=O)cn1 + hydrogen atom, [H]	4.567
N-H	CS(=O)(=O)c1ncc(C([NH])=O)cn1 + hydrogen atom, [H]	4.846

## CS(=O)(=O)c1cnccn1

bond	radicals formed	bond dissociation enthalpy (eV)
C-S	methyl radical, [CH3] + O=[S](=O)c1cnccn1	3.172
C-S	C[S](=O)=O + [c]1cnccn1	3.233
C-H	[CH2]S(=O)(=O)c1cnccn1 + hydrogen atom, [H]	4.545
C-H	CS(=O)(=O)c1[c]nccn1 + hydrogen atom, [H]	4.776
C-H	CS(=O)(=O)c1cn[c]cn1 + hydrogen atom, [H]	4.687
C-H	CS(=O)(=O)c1cnc[c]n1 + hydrogen atom, [H]	4.716

## N#Cc1ncc(Cc2ccccc2)cn1

bond	radicals formed	bond dissociation enthalpy (eV)
C-C	[C]#N + [c]1ncc(Cc2ccccc2)cn1	5.450
C-C	N#Cc1nc[c]cn1 + benzyl radical, [CH2]c1ccccc1	4.067
C-C	[CH2]c1cnc(C#N)nc1 + phenyl radical, [c]1ccccc1	3.925
C-H	N#Cc1n[c]c(Cc2ccccc2)cn1 + hydrogen atom, [H]	4.649
C-H	N#Cc1ncc([CH]c2ccccc2)cn1 + hydrogen atom, [H]	3.582
C-H	N#Cc1ncc(Cc2[c]cccc2)cn1 + hydrogen atom, [H]	4.889
C-H	N#Cc1ncc(Cc2c[c]ccc2)cn1 + hydrogen atom, [H]	4.897
C-H	N#Cc1ncc(Cc2cc[c]cc2)cn1 + hydrogen atom, [H]	4.910

## C#CC(C)CC1CC1

bond	radicals formed	bond dissociation enthalpy (eV)
C-C	[C]#C + C[CH]CC1CC1	5.378
C-C	C#C[CH]CC1CC1 + methyl radical, [CH3]	3.408
C-C	C#C[CH]C + [CH2]C1CC1	3.258
C-C	C#CC([CH2])C + [CH]1CC1	4.335
C-H	[C]#CC(C)CC1CC1 + hydrogen atom, [H]	5.767
C-H	C#C[C](C)CC1CC1 + hydrogen atom, [H]	3.787
C-H	C#CC([CH2])CC1CC1 + hydrogen atom, [H]	4.450
C-H	C#CC(C)[CH]C1CC1 + hydrogen atom, [H]	4.270
C-H	C#CC(C)C[C]1CC1 + hydrogen atom, [H]	4.611
C-H	C#CC(C)CC1[CH]C1 + hydrogen atom, [H]	4.720

## O=C(CO)C(O)Oc1ccccc1

bond	radicals formed	bond dissociation enthalpy (eV)
C-C	O=[C]C(O)Oc1ccccc1 + [CH2]O	3.697
C-O	[CH2]C(=O)C(O)Oc1ccccc1 + hydroxyl radical, [OH]	3.813
C-C	O=[C]CO + O[CH]Oc1ccccc1	3.592
C-O	O=C([CH]Oc1ccccc1)CO + hydroxyl radical, [OH]	3.792
C-O	O=C([CH]O)CO + phenoxy radical, [O]c1ccccc1	2.294
C-H	O=C([CH]O)C(O)Oc1ccccc1 + hydrogen atom, [H]	3.456
O-H	[O]CC(=O)C(O)Oc1ccccc1 + hydrogen atom, [H]	4.672
C-H	O=C(CO)[C](O)Oc1ccccc1 + hydrogen atom, [H]	3.516
O-H	[O]C(Oc1ccccc1)C(=O)CO + hydrogen atom, [H]	4.655
C-H	O=C(CO)C(O)Oc1[c]cccc1 + hydrogen atom, [H]	4.916
C-H	O=C(CO)C(O)Oc1c[c]ccc1 + hydrogen atom, [H]	4.886
C-H	O=C(CO)C(O)Oc1cc[c]cc1 + hydrogen atom, [H]	4.930

## CN(C)C=CC=Cc1ccc(C(F)(F)F)cc1

bond	radicals formed	bond dissociation enthalpy (eV)
C-N	methyl radical, [CH3] + C[N]C=CC=Cc1ccc(C(F)(F)F)cc1	2.620
C-N	C[N]C + [CH]=CC=Cc1ccc(C(F)(F)F)cc1	4.253
C-C	[CH]=CN(C)C + [CH]=Cc1ccc(C(F)(F)F)cc1	5.195
C-C	[CH]=CC=CN(C)C + FC(F)(F)c1cc[c]cc1	5.174
C-C	CN(C)C=CC=Cc1cc[c]cc1 + F[C](F)F	4.839
C-F	CN(C)C=CC=Cc1ccc([C](F)F)cc1 + fluorine atom, [F]	5.080
C-H	[CH2]N(C)C=CC=Cc1ccc(C(F)(F)F)cc1 + hydrogen atom, [H]	3.918
C-H	CN(C)[C]=CC=Cc1ccc(C(F)(F)F)cc1 + hydrogen atom, [H]	4.612
C-H	CN(C)C=[C]C=Cc1ccc(C(F)(F)F)cc1 + hydrogen atom, [H]	4.378
C-H	CN(C)C=C[C]=Cc1ccc(C(F)(F)F)cc1 + hydrogen atom, [H]	4.428
C-H	CN(C)C=CC=[C]c1ccc(C(F)(F)F)cc1 + hydrogen atom, [H]	4.588
C-H	CN(C)C=CC=Cc1[c]cc(C(F)(F)F)cc1 + hydrogen atom, [H]	4.867
C-H	CN(C)C=CC=Cc1c[c]c(C(F)(F)F)cc1 + hydrogen atom, [H]	4.924